Isomers (calculated, isolated molecules, 298.15 K)

C9H15NSi (±2 kJ/mol)

isomer: ΔH relative to the lowest isomer listed (kJ/mol)
C#CC/C=C/C=N/[Si](C)(C)C: 113.0
CC#C/C=C\C=N\[Si](C)(C)C: 80.8
C[Si](C)(C)C=C=CCCC#N: 54.9
NC[C@H]([SiH3])Cc1ccccc1: 40.4
C[Si](C)(C)/C=C/C=C/CC#N: 20.3
Cc1ccc([C@H](N)C[SiH3])cc1: 16.4
Nc1ccc(CCC[SiH3])cc1: 9.3
Cc1ccc(C[SiH2]CN)cc1: 0.0

C9H16N2O2 (±1 kJ/mol)

CC(=O)N[C@H]1CO[C@@H]2NCCC[C@H]21: 22.2
CC(=O)N[C@H]1CO[C@H]2NCCC[C@H]12: 21.8
CC(=O)N[C@H]1CO[C@@H]2NCCC[C@@H]21: 5.4
CC(=O)N[C@H]1CO[C@H]2NCCC[C@@H]12: 0.0

C13H20OS (±1 kJ/mol)

C(=C/[C@]12CCS[C@H]1CC2)/[C@H]1CCCOC1: 4.7
C(=C/[C@]12CCS[C@H]1CC2)/[C@@H]1CCCOC1: 0.1
C(=C\[C@]12CCS[C@H]1CC2)/[C@H]1CCCOC1: 0.0

C8H11FO2 (±0.9 kJ/mol)

COC(=O)[C@H]1C[C@H]1/C=C\CF: 8.4
COC(=O)[C@H]1C[C@@H]1/C=C\CF: 8.4
COC(=O)[C@H]1C[C@@H]1/C=C/CF: 0.9
COC(=O)[C@H]1C[C@H]1/C=C/CF: 0.0

C17H16N2S (±4 kJ/mol)

NN(CSc1ccc2ccccc2c1)c1ccccc1: 49.1
C[C@H](c1cccc(Sc2cccnc2)c1)c1ccc[nH]1: 0.0

C10H19N3O (±3 kJ/mol)

CN[C@H]1CN[C@H](NC(C)=O)[C@@H]2CC[C@@H]21: 11.9
C[C@H]1CN[C@@H]1C(=O)NC1CCNCC1: 0.0